Spring of single atoms of Mg and O, Mg9O16, calculated

Start (Å):
O (2.88, -0.05, -0.03); Mg (2.23, 1.64, 0.39); O (0.72, 2.63, 0.79); O (-1.08, 2.65, 1.17); O (-2.37, 1.51, 1.53); O (-2.78, -0.23, 1.94); Mg (-2.16, -1.89, 2.19); Mg (-0.64, -2.87, 2.74); O (1.17, -2.48, 3.11); O (2.62, -1.25, 3.41); O (2.83, 0.53, 3.87); O (1.86, 2.09, 4.17); O (0.25, 2.62, 4.53); O (-1.44, 2.45, 4.89); O (-2.69, 1.09, 5.30); Mg (-2.71, -0.75, 5.79); O (-1.65, -2.15, 6.20); Mg (-0.03, -2.78, 6.50); O (1.69, -2.29, 6.86); O (2.56, -0.81, 7.23); O (2.63, 0.94, 7.59); Mg (1.48, 2.38, 8.05); Mg (-0.11, 2.62, 8.48); Mg (-1.79, 1.99, 8.85); Mg (-2.82, 0.69, 9.11)

Relaxed: Mg9O16
Energy released: 1277 kcal/mol, ±2%

Heated to 2200 K, 1.5 ps at each temperature: Mg8O14, O2 (oxygen) and Mg